# Computed electron affinities of radicals (isolated molecules, 298.15 K, ±2 kJ/mol)

{"radical": "CN(CCN)C(=O)[CH]N", "anion": "CN(CCN)C(=O)[CH-]N", "electron_affinity_kj_per_mol": 102.2}
{"radical": "CN(CC[NH])C(=O)CS", "anion": "CN(CC[NH-])C(=O)CS", "electron_affinity_kj_per_mol": 124.4}
{"radical": "CN(CC[NH])C(=O)CN", "anion": "CN(CC[NH-])C(=O)CN", "electron_affinity_kj_per_mol": 131.9}
{"radical": "CN(CCN)C(=O)C[NH]", "anion": "CN(CCN)C(=O)C[NH-]", "electron_affinity_kj_per_mol": 133.3}
{"radical": "CN(CC=O)C(=O)[CH]O", "anion": "CN(CC=O)C(=O)[CH-]O", "electron_affinity_kj_per_mol": 135.0}
{"radical": "CN(CCO)C(=O)[CH]O", "anion": "CN(CCO)C(=O)[CH-]O", "electron_affinity_kj_per_mol": 150.9}
{"radical": "CN(CCN)C(=O)[CH]S", "anion": "CN(CCN)C(=O)[CH-]S", "electron_affinity_kj_per_mol": 156.1}
{"radical": "CN(CC=O)C(=O)[CH]S", "anion": "CN(CC=O)C(=O)[CH-]S", "electron_affinity_kj_per_mol": 168.9}
{"radical": "CN(CCO)C(=O)[CH]S", "anion": "CN(CCO)C(=O)[CH-]S", "electron_affinity_kj_per_mol": 173.2}
{"radical": "CN([CH]C=O)C(=O)CS", "anion": "CN([CH-]C=O)C(=O)CS", "electron_affinity_kj_per_mol": 226.1}
{"radical": "CN([CH]C=O)C(=O)CO", "anion": "CN([CH-]C=O)C(=O)CO", "electron_affinity_kj_per_mol": 228.0}
{"radical": "CN(CC[O])C(=O)CS", "anion": "CN(CC[O-])C(=O)CS", "electron_affinity_kj_per_mol": 249.2}
{"radical": "CN(CC=O)C(=O)C[O]", "anion": "CN(CC=O)C(=O)C[O-]", "electron_affinity_kj_per_mol": 251.1}
{"radical": "CN(CCN)C(=O)C[S]", "anion": "CN(CCN)C(=O)C[S-]", "electron_affinity_kj_per_mol": 255.7}
{"radical": "CN(CC=O)C(=O)C[S]", "anion": "CN(CC=O)C(=O)C[S-]", "electron_affinity_kj_per_mol": 257.2}
{"radical": "CN(CCO)C(=O)C[S]", "anion": "CN(CCO)C(=O)C[S-]", "electron_affinity_kj_per_mol": 276.7}
{"radical": "CN(CC[O])C(=O)CO", "anion": "CN(CC[O-])C(=O)CO", "electron_affinity_kj_per_mol": 282.2}
{"radical": "CN(CCO)C(=O)C[O]", "anion": "CN(CCO)C(=O)C[O-]", "electron_affinity_kj_per_mol": 297.7}